## Isomers, computed (gas phase, 298.15 K, ±0.4 kcal/mol)

### C10H19BN6O3

| isomer | enthalpy above the lowest of these (kcal/mol) |
| --- | --- |
| OB(O)[C@H]1OCN[C@]2(CCc3nnn[nH]3)CCNC[C@H]12 | 6.6 |
| OB(O)[C@H]1OCN[C@@]2(CCc3nnn[nH]3)CCNC[C@H]12 | 4.2 |
| OB(O)[C@H]1OCN[C@]2(CCc3nnn[nH]3)CCNC[C@@H]12 | 6.4 |
| OB(O)[C@H]1OCN[C@@]2(CCc3nnn[nH]3)CCNC[C@@H]12 | 0.0 |

### C6H8N2O2

| isomer | enthalpy above the lowest of these (kcal/mol) |
| --- | --- |
| CC(=O)c1cc(CO)n[nH]1 | 18.9 |
| CCc1cc(C(=O)O)[nH]n1 | 0.0 |